**Proton affinities, calculated (isolated molecules, 298.15 K, machine-learned potential, ±0.4 kcal/mol)**

**CC(C)CN=COc1ccccc1**

ion formed: atom; proton affinity (kcal/mol)
- CC(C)C[NH+]=COc1ccccc1: N; 229.8
- CC(C)CN=C[OH+]c1ccccc1: O; 187.7

**CC=NCC#N**

- CC=[NH+]CC#N: N; 208.5
- CC=NCC#[NH+]: N; 189.8

**CC=NCC(C)C**

- CC=[NH+]CC(C)C: N; 226.8

**CC=NCF**

- CC=[NH+]CF: N; 212.0